Tautomers, computed (isolated molecules, 298.15 K, ±0.4 to 1 kcal/mol)

tautomer A: tautomer B | ΔH (A to B) (kcal/mol) | ΔG (A to B) (kcal/mol)
NC(=O)c1nccc(S)n1: NC(=O)c1nc(=S)cc[nH]1 | 2.0 | 2.5
NC(=O)c1nccc(S)n1: N=C(O)c1nc(=S)cc[nH]1 | 13.6 | 14.4
NC(=O)c1nccc(S)n1: N=C(O)c1nccc(=S)[nH]1 | 6.8 | 7.8
NC(=O)c1nccc(S)n1: NC(=O)c1nccc(=S)[nH]1 | -5.0 | -4.4
COc1cccc(C(=O)NCS)c1: COc1cccc(C(O)=NCS)c1 | 13.1 | 13.3
COCN(C)C(=O)CCc1ccccc1: COCN(C)C(O)=CCc1ccccc1 | 23.9 | 23.7
NC(=O)c1cc([N+](=O)[O-])on1: N=C(O)c1cc([N+](=O)[O-])on1 | 13.5 | 13.9
NS(=O)(=O)c1ncn[nH]1: NS(=O)(=O)c1nc[nH]n1 | 1.0 | 1.1
NS(=O)(=O)c1ncn[nH]1: NS(=O)(=O)c1nnc[nH]1 | 4.3 | 4.2
O=C(Nc1cc2nonc2cn1)NC12CCCCCC1OCCC2: OC(=NC12CCCCCC1OCCC2)Nc1cc2nonc2cn1 | 15.0 | 15.5
O=C(Nc1cc2nonc2cn1)NC12CCCCCC1OCCC2: OC(=Nc1cc2nonc2cn1)NC12CCCCCC1OCCC2 | 9.3 | 9.8
O=C(Nc1cc2nonc2cn1)NC12CCCCCC1OCCC2: O=C(N=c1cc2[nH]onc-2cn1)NC12CCCCCC1OCCC2 | 39.5 | 38.9
O=C(Nc1cc2nonc2cn1)NC12CCCCCC1OCCC2: OC(=NC12CCCCCC1OCCC2)N=c1cc2[nH]onc-2cn1 | 53.4 | 53.7
CC(=O)Nc1nc2ccc(C(C)(C)C)cc2[nH]1: CC(=O)Nc1nc2cc(C(C)(C)C)ccc2[nH]1 | 0.1 | 0.2
CC(=O)Nc1nc2ccc(C(C)(C)C)cc2[nH]1: CC(O)=Nc1nc2ccc(C(C)(C)C)cc2[nH]1 | 4.0 | 4.8
CC(=O)Nc1nc2ccc(C(C)(C)C)cc2[nH]1: CC(=O)N=c1[nH]c2ccc(C(C)(C)C)cc2[nH]1 | 3.4 | 3.5
CC(=O)Nc1nc2ccc(C(C)(C)C)cc2[nH]1: CC(O)=Nc1nc2cc(C(C)(C)C)ccc2[nH]1 | 4.0 | 4.8
C=CC1CCN(C(=O)OC)C(=O)C1: C=CC1C=C(O)N(C(=O)OC)CC1 | 11.0 | 11.1